Conformers (calculated, gas phase, atoms numbered as in the SMILES, hydrogens last, ±0.1 kcal/mol)

**C=CC[C@@H](O)CCc1ccccc1**

conformer: shape | ΔE (kcal/mol)
- 1: C1-C2-C3-C4 -105°; C2-C3-C4-O5 62°; C3-C4-O5-H20 -47°; C3-C4-C6-C7 -178°; C4-C6-C7-C8 -61° | 0.00
- 2: C1-C2-C3-C4 15°; C2-C3-C4-O5 64°; C3-C4-O5-H20 -48°; C3-C4-C6-C7 -178°; C4-C6-C7-C8 -61° | 1.30
- 3: C1-C2-C3-C4 101°; C2-C3-C4-O5 -63°; C3-C4-O5-H20 49°; C3-C4-C6-C7 173°; C4-C6-C7-C8 175° | 1.82
- 4: C1-C2-C3-C4 119°; C2-C3-C4-O5 166°; C3-C4-O5-H20 176°; C3-C4-C6-C7 162°; C4-C6-C7-C8 60° | 2.03
- 5: C1-C2-C3-C4 -125°; C2-C3-C4-O5 -63°; C3-C4-O5-H20 -65°; C3-C4-C6-C7 175°; C4-C6-C7-C8 -62° | 2.12

**C=CC[C@@H](O)COC(C)=O**

- 1: C1-C2-C3-C4 120°; C2-C3-C4-O5 166°; C3-C4-O5-H17 158°; C3-C4-C6-O7 152°; C4-C6-O7-C8 77°; hydrogen bond O5-H···O10 1.90 Å | 0.00
- 2: C1-C2-C3-C4 116°; C2-C3-C4-O5 168°; C3-C4-O5-H17 148°; C3-C4-C6-O7 -61°; C4-C6-O7-C8 -90°; hydrogen bond O5-H···O10 2.07 Å | 0.02
- 3: C1-C2-C3-C4 -121°; C2-C3-C4-O5 -67°; C3-C4-O5-H17 158°; C3-C4-C6-O7 150°; C4-C6-O7-C8 77°; hydrogen bond O5-H···O10 1.90 Å | 0.04
- 4: C1-C2-C3-C4 115°; C2-C3-C4-O5 169°; C3-C4-O5-H17 93°; C3-C4-C6-O7 -40°; C4-C6-O7-C8 -76°; hydrogen bond O5-H···O10 1.88 Å | 0.37
- 5: C1-C2-C3-C4 121°; C2-C3-C4-O5 168°; C3-C4-O5-H17 108°; C3-C4-C6-O7 174°; C4-C6-O7-C8 89°; hydrogen bond O5-H···O10 2.00 Å | 0.43

**C=CC[C@@H](O)COS(=O)(=O)O**

- 1: C1-C2-C3-C4 113°; C2-C3-C4-O5 171°; C3-C4-O5-H18 174°; C3-C4-C6-O7 -55°; C4-C6-O7-S8 -79°; hydrogen bond O11-H···O5 1.77 Å | 0.00
- 2: C1-C2-C3-C4 118°; C2-C3-C4-O5 63°; C3-C4-O5-H18 179°; C3-C4-C6-O7 -55°; C4-C6-O7-S8 -80°; hydrogen bond O11-H···O5 1.77 Å | 0.75
- 3: C1-C2-C3-C4 -106°; C2-C3-C4-O5 62°; C3-C4-O5-H18 -44°; C3-C4-C6-O7 -164°; C4-C6-O7-S8 -53°; hydrogen bond O11-H···O5 1.74 Å | 2.28
- 4: C1-C2-C3-C4 -11°; C2-C3-C4-O5 -54°; C3-C4-O5-H18 44°; C3-C4-C6-O7 177°; C4-C6-O7-S8 85°; hydrogen bond O11-H···O5 1.73 Å | 2.36
- 5: C1-C2-C3-C4 110°; C2-C3-C4-O5 59°; C3-C4-O5-H18 -82°; C3-C4-C6-O7 176°; C4-C6-O7-S8 116°; hydrogen bond O11-H···O5 1.75 Å | 3.88

**C=CC[C@@H](O)CS**

- 1: C1-C2-C3-C4 119°; C2-C3-C4-O5 171°; C3-C4-O5-H14 171°; C3-C4-C6-S7 -177°; C4-C6-S7-H17 -67° | 0.00
- 2: C1-C2-C3-C4 -122°; C2-C3-C4-O5 -62°; C3-C4-O5-H14 170°; C3-C4-C6-S7 -177°; C4-C6-S7-H17 -66° | 0.01
- 3: C1-C2-C3-C4 121°; C2-C3-C4-O5 177°; C3-C4-O5-H14 72°; C3-C4-C6-S7 -66°; C4-C6-S7-H17 76° | 0.21
- 4: C1-C2-C3-C4 125°; C2-C3-C4-O5 62°; C3-C4-O5-H14 76°; C3-C4-C6-S7 -69°; C4-C6-S7-H17 73° | 0.91
- 5: C1-C2-C3-C4 116°; C2-C3-C4-O5 175°; C3-C4-O5-H14 -50°; C3-C4-C6-S7 -59°; C4-C6-S7-H17 -58° | 1.52

17
C=CC[C@@H](O)CS conformer 1, 0.00 kcal/mol
C 2.511 -0.011 0.848
C 1.533 0.761 0.374
C 0.716 0.451 -0.839
C -0.769 0.319 -0.531
O -1.440 0.246 -1.772
C -1.054 -0.910 0.318
S -2.825 -1.150 0.631
H 2.781 -0.938 0.359
H 3.072 0.269 1.728
H 1.297 1.685 0.892
H 0.817 1.254 -1.572
H 1.064 -0.468 -1.314
H -1.097 1.209 0.023
H -2.358 0.023 -1.582
H -0.513 -0.871 1.261
H -0.740 -1.803 -0.223
H -2.992 -0.066 1.399

17
C=CC[C@@H](O)CS conformer 2, 0.01 kcal/mol
C -0.205 -2.593 -0.449
C 0.307 -1.646 0.336
C -0.496 -0.548 0.959
C -0.014 0.846 0.572
O 1.311 0.980 1.048
C -0.085 1.071 -0.932
S 0.573 2.687 -1.426
H -1.262 -2.619 -0.681
H 0.414 -3.372 -0.871
H 1.369 -1.644 0.552
H -1.547 -0.650 0.680
H -0.433 -0.618 2.046
H -0.663 1.583 1.061
H 1.665 1.792 0.668
H -1.106 0.961 -1.292
H 0.539 0.341 -1.445
H -0.365 3.429 -0.827

17
C=CC[C@@H](O)CS conformer 3, 0.21 kcal/mol
C -0.856 -0.920 2.052
C 0.186 -1.018 1.227
C 0.086 -1.032 -0.265
C 0.869 0.100 -0.929
O 0.790 0.002 -2.337
C 0.452 1.487 -0.453
S -1.244 1.937 -0.917
H -1.868 -0.861 1.670
H -0.730 -0.911 3.124
H 1.185 -1.084 1.648
H 0.484 -1.968 -0.662
H -0.960 -0.972 -0.572
H 1.928 -0.018 -0.689
H -0.106 0.258 -2.583
H 1.081 2.231 -0.938
H 0.566 1.585 0.624
H -1.863 1.184 -0.001

17
C=CC[C@@H](O)CS conformer 4, 0.91 kcal/mol
C -0.450 2.462 -1.480
C -0.781 1.553 -0.564
C -0.245 0.157 -0.537
C 0.400 -0.181 0.805
O -0.539 -0.108 1.861
C 1.109 -1.531 0.799
S -0.016 -2.952 0.683
H 0.236 2.226 -2.283
H -0.858 3.462 -1.454
H -1.468 1.815 0.232
H -1.059 -0.553 -0.709
H 0.486 0.026 -1.339
H 1.151 0.580 1.032
H -1.081 -0.904 1.802
H 1.619 -1.670 1.750
H 1.849 -1.584 0.003
H -0.353 -2.799 -0.602

**CC(=O)C[C@@H](O)CBr**

- 1: C1-C2-C4-C5 -160°; C2-C4-C5-O6 -62°; C4-C5-O6-H15 54°; C4-C5-C7-Br8 61°; hydrogen bond O6-H···O3 2.02 Å | 0.00
- 2: C1-C2-C4-C5 180°; C2-C4-C5-O6 167°; C4-C5-O6-H15 74°; C4-C5-C7-Br8 -64° | 1.06
- 3: C1-C2-C4-C5 -177°; C2-C4-C5-O6 168°; C4-C5-O6-H15 176°; C4-C5-C7-Br8 -179° | 1.29
- 4: C1-C2-C4-C5 101°; C2-C4-C5-O6 -58°; C4-C5-O6-H15 177°; C4-C5-C7-Br8 179° | 1.51
- 5: C1-C2-C4-C5 175°; C2-C4-C5-O6 62°; C4-C5-O6-H15 -67°; C4-C5-C7-Br8 171°; hydrogen bond O6-H···O3 2.11 Å | 1.77

17
CC(=O)C[C@@H](O)CBr conformer 1, 0.00 kcal/mol
C 0.255 -0.314 -2.443
C -0.215 0.259 -1.138
O -1.357 0.654 -0.987
C 0.804 0.331 -0.023
C 0.197 0.465 1.369
O -0.559 1.653 1.498
C -0.688 -0.707 1.769
Br 0.299 -2.386 1.794
H 1.207 0.130 -2.731
H -0.490 -0.153 -3.215
H 0.425 -1.384 -2.312
H 1.463 -0.535 -0.078
H 1.423 1.212 -0.218
H 1.010 0.541 2.091
H -1.195 1.640 0.771
H -1.513 -0.845 1.078
H -1.064 -0.560 2.775

17
CC(=O)C[C@@H](O)CBr conformer 2, 1.06 kcal/mol
C -0.420 0.508 2.556
C 0.081 0.702 1.150
O 0.369 1.798 0.718
C 0.214 -0.548 0.310
C 0.717 -0.302 -1.103
O 1.104 -1.515 -1.719
C -0.248 0.477 -1.975
Br -1.900 -0.527 -2.267
H -1.414 0.061 2.535
H -0.454 1.462 3.072
H 0.231 -0.182 3.093
H 0.911 -1.224 0.811
H -0.750 -1.064 0.291
H 1.623 0.305 -1.049
H 0.299 -1.996 -1.939
H 0.170 0.629 -2.964
H -0.533 1.418 -1.521

17
CC(=O)C[C@@H](O)CBr conformer 3, 1.29 kcal/mol
C -1.347 2.357 -0.011
C -0.670 1.102 -0.494
O -0.841 0.672 -1.614
C 0.242 0.418 0.499
C 0.964 -0.803 -0.042
O 1.951 -1.121 0.922
C 0.001 -1.952 -0.250
Br 0.952 -3.513 -0.924
H -1.937 2.143 0.881
H -1.986 2.756 -0.792
H -0.597 3.096 0.270
H 0.991 1.140 0.833
H -0.333 0.156 1.391
H 1.424 -0.552 -1.001
H 2.387 -1.929 0.635
H -0.751 -1.710 -0.992
H -0.448 -2.261 0.689

17
CC(=O)C[C@@H](O)CBr conformer 4, 1.51 kcal/mol
C 2.309 0.042 -0.652
C 1.267 -0.451 0.307
O 1.176 -1.616 0.633
C 0.290 0.575 0.856
C -1.052 0.512 0.128
O -0.779 0.724 -1.244
C -1.755 -0.810 0.361
Br -3.473 -0.802 -0.561
H 2.943 0.780 -0.157
H 2.913 -0.785 -1.010
H 1.812 0.545 -1.481
H 0.134 0.370 1.914
H 0.686 1.583 0.742
H -1.689 1.314 0.515
H -1.609 0.636 -1.723
H -1.196 -1.648 -0.039
H -1.976 -0.969 1.411